Computed electron affinities of radicals (isolated molecules, 298.15 K, ±2 kJ/mol)

| radical | anion | electron affinity (kJ/mol) |
| --- | --- | --- |
| O=C1[CH]CCN1C1CC1 | O=C1[CH-]CCN1C1CC1 | 142 |
| O=C1[CH]C(c2ccccc2)CN1 | O=C1[CH-]C(c2ccccc2)CN1 | 166 |
| [O]N1CC(c2ccccc2)CC1=O | O=C1CC(c2ccccc2)CN1[O-] | 169 |
| O=C1[CH]C(c2ccccc2)CN1CO | O=C1[CH-]C(c2ccccc2)CN1CO | 197 |
| O=C1[CH]C(c2ccccc2)CN1S | O=C1[CH-]C(c2ccccc2)CN1S | 199 |
| O=C1[CH]CCN1C(F)(F)F | O=C1[CH-]CCN1C(F)(F)F | 199 |
| O=C1CC(c2ccccc2)CN1[S] | O=C1CC(c2ccccc2)CN1[S-] | 207 |
| O=C1[CH]C(c2ccccc2)CN1O | O=C1[CH-]C(c2ccccc2)CN1O | 210 |
| O=C1[CH]C(c2ccccc2)CN1Br | O=C1[CH-]C(c2ccccc2)CN1Br | 216 |
| O=C1[CH]C(c2ccccc2)CN1C(F)(F)F | O=C1[CH-]C(c2ccccc2)CN1C(F)(F)F | 223 |
| O=C1[CH]C(c2ccccc2)CN1F | O=C1[CH-]C(c2ccccc2)CN1F | 225 |
| O=C1[CH]C([N+](=O)[O-])CN1Cc1ccccc1 | O=C1[CH-]C([N+](=O)[O-])CN1Cc1ccccc1 | 244 |
| [O]CN1CC(c2ccccc2)CC1=O | O=C1CC(c2ccccc2)CN1C[O-] | 260 |
| O=C1[CH]C([N+](=O)[O-])CN1CO | O=C1[CH-]C([N+](=O)[O-])CN1CO | 262 |
| O=C1CC(c2ccccc2)C[N]1 | O=C1CC(c2ccccc2)C[N-]1 | 267 |
| [O]CN1CC([N+](=O)[O-])CC1=O | O=C1CC([N+](=O)[O-])CN1C[O-] | 280 |
| O=C1[CH]C([N+](=O)[O-])CN1F | O=C1[CH-]C([N+](=O)[O-])CN1F | 295 |